**Electron affinities of radicals, computed (gas phase, 298.15 K, ±1.9 kJ/mol)**

| radical | anion | electron affinity (kJ/mol) |
| --- | --- | --- |
| N#CN1CCC([NH])C1 | N#CN1CCC([NH-])C1 | 149 |